One bond to hydrogen stretched or pressed: calculated positions (Å) and forces (eV/Å, ±0.009); atoms in the order of the SMILES, hydrogens last

molecule                            bond     relaxed length (Å)  length (Å)  force on H, away from its neighbour (eV/Å)  energy above the relaxed shape (eV)
Clc1ccc([C@H]2CC[C@@H](Br)CC2)cc1   C4–H16   1.08                1.41        -4.71                                       1.03
CC(C)C/N=C\Oc1ccccc1                C3–H20   1.09                1.00        3.76                                        0.15
C=C[C@@H](O/C=C/[S@](C)=O)c1ccncc1  C11–H25  1.07                1.40        -4.73                                       1.03
C=C[C@@H]1CC[C@H](Oc2ccccc2)C1      C4–H20   1.10                0.96        6.34                                        0.36
OC[C@@H]1C=C(c2cccs2)C1             O1–H12   0.95                0.88        5.16                                        0.18
O=C(CC1CCC1)O/N=C\CCl               C7–H21   1.09                1.31        -3.86                                       0.52

Clc1ccc([C@H]2CC[C@@H](Br)CC2)cc1

atom  x (Å)  y (Å)  z (Å)  Fx (eV/Å)  Fy (eV/Å)  Fz (eV/Å)
Cl1   2.18   -0.80  5.19   0.00       0.01       -0.03
C2    1.64   -0.51  3.57   -0.08      -0.01      -0.03
C3    2.52   0.01   2.64   0.32       0.14       -0.18
C4    2.08   0.23   1.34   2.52       1.48       -2.67
C5    0.76   -0.05  0.96   0.21       0.17       -0.35
C6    0.29   0.21   -0.45  -0.01      0.02       -0.06
C7    -0.15  -1.09  -1.14  -0.02      -0.02      -0.02
C8    -0.61  -0.82  -2.57  0.00       0.01       0.03
C9    -1.70  0.24   -2.64  0.00       0.00       -0.01
Br10  -3.37  -0.46  -1.88  0.00       0.00       0.01
C11   -1.29  1.51   -1.92  -0.02      0.02       -0.01
C12   -0.83  1.25   -0.49  0.00       -0.01      0.04
C13   -0.10  -0.56  1.93   0.06       0.00       0.04
C14   0.33   -0.80  3.23   0.01       -0.01      0.05
H15   3.54   0.23   2.92   -0.01      -0.01      0.01
H16   2.97   0.76   0.39   -3.00      -1.76      3.18
H17   1.14   0.61   -1.01  -0.01      -0.02      0.05
H18   0.67   -1.80  -1.14  0.01       -0.01      0.00
H19   -0.97  -1.54  -0.57  -0.01      0.00       0.00
H20   -0.95  -1.74  -3.04  0.00       -0.01      0.00
H21   0.23   -0.45  -3.15  0.00       0.00       -0.01
H22   -1.97  0.44   -3.67  0.00       0.00       0.00
H23   -2.11  2.23   -1.94  0.01       -0.01      0.00
H24   -0.47  1.95   -2.49  0.00       0.00       0.00
H25   -0.49  2.18   -0.04  0.00       -0.01      0.00
H26   -1.67  0.90   0.11   -0.01      0.00       -0.01
H27   -1.13  -0.79  1.67   0.02       0.01       -0.02
H28   -0.35  -1.20  3.97   0.00       0.00       -0.01

CC(C)C/N=C\Oc1ccccc1

atom  x (Å)  y (Å)  z (Å)  Fx (eV/Å)  Fy (eV/Å)  Fz (eV/Å)
C1    1.30   -0.33  2.55   -0.01      -0.01      -0.01
C2    0.63   -1.70  2.52   -0.05      -0.03      -0.10
C3    1.66   -2.81  2.63   -1.80      -0.30      -3.04
C4    -0.20  -1.89  1.25   0.00       0.03       0.03
N5    -1.30  -0.94  1.21   -0.01      -0.04      0.03
C6    -1.28  0.00   0.38   0.02       0.04       -0.04
O7    -0.25  0.25   -0.49  -0.02      0.00       0.01
C8    -0.52  1.08   -1.56  0.01       -0.01      0.00
C9    0.46   1.99   -1.92  -0.04      0.00       0.00
C10   0.24   2.82   -3.01  -0.02      0.01       -0.03
C11   -0.95  2.75   -3.73  0.04       -0.01      0.04
C12   -1.92  1.82   -3.36  -0.02      -0.01      -0.01
C13   -1.71  0.98   -2.28  0.00       0.02       0.00
H14   1.97   -0.23  1.70   0.00       0.01       0.00
H15   1.88   -0.21  3.46   0.01       0.01       0.02
H16   0.56   0.47   2.51   0.01       -0.01      0.00
H17   -0.06  -1.77  3.37   -0.01      0.00       0.01
H18   2.37   -2.76  1.80   -0.06      -0.01      -0.05
H19   1.19   -3.80  2.61   -0.04      0.01       -0.06
H20   2.18   -2.73  3.48   1.95       0.31       3.20
H21   -0.64  -2.88  1.26   0.00       0.00       0.00
H22   0.46   -1.81  0.38   0.00       0.00       0.00
H23   -2.09  0.73   0.32   0.00       0.00       0.00
H24   1.37   2.04   -1.34  0.02       0.00       0.01
H25   1.00   3.53   -3.30  0.00       0.00       0.00
H26   -1.11  3.39   -4.58  -0.01      0.01       -0.02
H27   -2.84  1.75   -3.92  0.01       0.00       0.00
H28   -2.45  0.24   -2.00  0.00       -0.01      0.00

C=C[C@@H](O/C=C/[S@](C)=O)c1ccncc1

atom  x (Å)  y (Å)  z (Å)  Fx (eV/Å)  Fy (eV/Å)  Fz (eV/Å)
C1    -3.69  -0.35  -1.44  -0.01      0.00       0.00
C2    -2.88  0.29   -0.60  -0.02      0.00       0.02
C3    -1.39  0.19   -0.67  0.01       0.02       -0.07
O4    -0.90  1.53   -0.80  0.01       0.02       0.01
C5    0.40   1.67   -1.12  0.01       -0.04      -0.01
C6    1.31   0.71   -1.32  -0.02      0.00       0.01
S7    2.94   1.21   -1.78  0.02       -0.02      0.00
C8    3.76   0.58   -0.31  -0.01      0.00       0.00
O9    2.99   2.68   -1.70  -0.01      0.02       0.00
C10   -0.84  -0.49  0.56   -0.13      -0.16      -0.33
C11   -0.76  -1.88  0.61   -1.09      -2.25      -3.12
C12   -0.28  -2.48  1.77   -0.07      -0.30      -0.21
N13   0.10   -1.80  2.86   -0.04      0.06       -0.08
C14   0.01   -0.47  2.80   0.01       0.05       0.03
C15   -0.45  0.23   1.69   0.03       -0.08      0.04
H16   -4.77  -0.28  -1.35  0.02       0.00       0.00
H17   -3.30  -0.96  -2.24  0.00       0.00       0.01
H18   -3.27  0.91   0.20   0.00       0.00       0.00
H19   -1.10  -0.38  -1.56  0.00       0.00       0.04
H20   0.69   2.71   -1.22  0.00       0.02       0.00
H21   1.13   -0.36  -1.24  -0.01      0.00       0.00
H22   4.82   0.80   -0.41  0.00       0.00       0.00
H23   3.33   1.08   0.55   0.01       0.00       -0.01
H24   3.61   -0.50  -0.25  0.00       0.00       0.00
H25   -1.15  -2.67  -0.48  1.30       2.68       3.67
H26   -0.21  -3.55  1.84   0.00       -0.02      0.01
H27   0.32   0.07   3.68   0.00       0.00       0.00
H28   -0.49  1.31   1.69   -0.01      0.00       -0.02

C=C[C@@H]1CC[C@H](Oc2ccccc2)C1

atom  x (Å)  y (Å)  z (Å)  Fx (eV/Å)  Fy (eV/Å)  Fz (eV/Å)
C1    1.84   2.93   2.79   0.00       0.02       0.01
C2    1.39   1.80   2.24   -0.01      -0.01      -0.01
C3    -0.02  1.56   1.81   0.04       -0.10      -0.09
C4    -0.69  0.37   2.52   1.63       -1.35      -5.66
C5    -1.86  0.05   1.61   0.06       0.03       -0.09
C6    -1.26  0.13   0.21   -0.06      -0.01      -0.03
O7    -0.70  -1.16  -0.04  0.00       0.00       0.00
C8    -0.24  -1.42  -1.30  -0.02      0.05       0.01
C9    0.26   -2.70  -1.50  0.01       -0.06      0.00
C10   0.74   -3.08  -2.75  0.00       0.03       -0.01
C11   0.72   -2.17  -3.81  0.01       -0.05      0.02
C12   0.22   -0.90  -3.60  -0.01      0.03       0.00
C13   -0.26  -0.51  -2.35  0.01       -0.04      -0.02
C14   -0.16  1.21   0.31   0.02       0.01       0.00
H15   2.87   3.04   3.08   0.01       0.00       0.00
H16   1.18   3.76   2.97   0.00       -0.01      0.00
H17   2.08   0.98   2.06   0.00       0.01       0.00
H18   -0.61  2.46   2.02   -0.02      0.03       0.01
H19   0.00   -0.47  2.55   0.03       -0.02      -0.10
H20   -0.94  0.58   3.42   -1.70      1.41       5.94
H21   -2.63  0.83   1.71   0.01       -0.01      0.01
H22   -2.32  -0.92  1.78   -0.02      -0.03      0.00
H23   -2.00  0.35   -0.55  0.02       0.00       0.01
H24   0.27   -3.39  -0.67  0.00       0.01       -0.01
H25   1.12   -4.08  -2.89  0.00       0.00       0.00
H26   1.09   -2.47  -4.78  0.00       0.01       0.00
H27   0.20   -0.19  -4.42  0.00       -0.01      0.01
H28   -0.63  0.50   -2.22  -0.01      0.02       0.01
H29   -0.39  2.09   -0.28  0.00       0.00       -0.01
H30   0.78   0.79   -0.07  -0.01      0.01       0.00

OC[C@@H]1C=C(c2cccs2)C1

atom  x (Å)  y (Å)  z (Å)  Fx (eV/Å)  Fy (eV/Å)  Fz (eV/Å)
O1    2.02   -1.60  1.81   4.48       1.82       1.54
C2    1.80   -0.43  2.58   0.06       0.03       0.01
C3    0.84   0.54   1.92   -0.01      -0.02      0.01
C4    -0.49  -0.03  1.47   0.00       0.01       0.03
C5    -0.26  0.23   0.17   0.01       0.00       0.00
C6    -1.00  0.05   -1.06  -0.01      0.01       -0.03
C7    -0.58  0.40   -2.33  0.04       0.01       0.01
C8    -1.54  0.11   -3.33  -0.04      -0.03      0.05
C9    -2.68  -0.45  -2.80  0.02       0.01       -0.01
S10   -2.58  -0.63  -1.10  0.01       0.01       -0.02
C11   1.10   0.84   0.41   -0.01      0.00       -0.02
H12   1.23   -1.90  1.55   -4.57      -1.84      -1.55
H13   1.43   -0.69  3.58   0.01       -0.01      -0.01
H14   2.78   0.03   2.70   0.01       0.02       0.02
H15   0.77   1.44   2.54   0.00       -0.02      0.00
H16   -1.32  -0.45  2.01   0.01       0.00       -0.01
H17   0.39   0.84   -2.52  -0.02      -0.01      0.01
H18   -1.41  0.31   -4.38  0.01       0.00       -0.02
H19   -3.56  -0.77  -3.33  0.00       0.00       0.00
H20   1.18   1.90   0.16   0.00       0.01       0.01
H21   1.94   0.29   -0.01  0.00       0.00       -0.01

O=C(CC1CCC1)O/N=C\CCl

atom  x (Å)  y (Å)  z (Å)  Fx (eV/Å)  Fy (eV/Å)  Fz (eV/Å)
O1    1.72   -1.18  -0.05  0.04       -0.02      0.02
C2    0.69   -0.74  -0.48  -0.04      0.03       -0.02
C3    -0.43  -0.17  0.35   0.01       -0.05      -0.03
C4    -0.07  -0.15  1.82   -0.10      0.18       -0.09
C5    1.02   0.83   2.31   0.00       0.02       0.01
C6    0.17   1.05   3.58   -0.07      0.16       -0.12
C7    -1.05  0.53   2.80   -1.49      2.48       -1.49
O8    0.53   -0.76  -1.85  0.01       -0.01      0.00
N9    -0.72  -0.28  -2.29  -0.02      0.01       -0.04
C10   -0.76  -0.33  -3.56  0.01       -0.01      0.04
C11   0.35   -0.82  -4.43  0.00       0.01       -0.01
Cl12  -0.11  -0.74  -6.14  0.00       0.00       0.00
H13   -1.33  -0.75  0.16   0.01       0.01       0.01
H14   -0.64  0.84   -0.01  -0.01      0.01       0.02
H15   0.17   -1.16  2.16   -0.05      0.00       0.03
H16   1.04   1.73   1.69   -0.01      0.00       0.00
H17   2.03   0.45   2.42   0.00       -0.02      0.01
H18   0.46   0.36   4.37   -0.04      -0.03      0.01
H19   0.12   2.06   3.99   0.01       -0.01      0.00
H20   -1.77  -0.10  3.32   -0.13      0.15       -0.09
H21   -1.68  1.51   2.21   1.85       -2.91      1.73
H22   -1.68  0.02   -4.01  0.00       0.00       0.00
H23   1.24   -0.22  -4.29  0.00       0.00       0.00
H24   0.60   -1.85  -4.19  0.00       -0.01      0.00